Calculated isomers (isolated molecules, 298.15 K):

C9H13F3S (±0.6 kcal/mol)

isomer	enthalpy above the lowest of these (kcal/mol)
FC(F)(F)[C@]12CCSCC[C@H]1CC2	0.0
C=C[C@@H](C[C@@H](C=C)C(F)(F)F)SC	13.0

C9H14O2 (±0.2 kcal/mol)

isomer	enthalpy above the lowest of these (kcal/mol)
C=C/C=C(\CC)C(=O)CCO	0.0
C=C/C=C(/CC)C(=O)CCO	2.4

C14H25NO3S (±0.3 kcal/mol)

isomer	enthalpy above the lowest of these (kcal/mol)
CCO[C@]1(O[C@]2(C)CCSC[C@H]2C(C)=O)CCNC1	0.0
CCO[C@]1(O[C@@]2(C)CCSC[C@@H]2C(C)=O)CCNC1	0.6
CCO[C@]1(O[C@@]2(C)CCSC[C@H]2C(C)=O)CCNC1	1.3
CCO[C@]1(O[C@]2(C)CCSC[C@@H]2C(C)=O)CCNC1	3.1

C14H23NO4 (±0.3 kcal/mol)

isomer	enthalpy above the lowest of these (kcal/mol)
CCO[C@H]1C[C@H](C(C)=O)[C@@H]2CNC[C@H]3OCOC[C@]321	0.0
CCO[C@H]1C[C@H](C(C)=O)[C@H]2CNC[C@H]3OCOC[C@]312	3.0
CCO[C@H]1C[C@H](C(C)=O)[C@H]2CNC[C@@H]3OCOC[C@]312	3.8

C9H13NO4 (±0.2 kcal/mol)

isomer	enthalpy above the lowest of these (kcal/mol)
C=C(CO/C=C\OC(C)=O)NC(C)=O	0.0
C=C(CO/C=C/OC(C)=O)NC(C)=O	1.9

C10H22N2O2 (±0.2 kcal/mol)

isomer	enthalpy above the lowest of these (kcal/mol)
CCCO[C@H]1CCN(C[C@@H](O)NC)C1	0.0
CCCO[C@H]1CCN(C[C@H](O)NC)C1	2.6

C11H21NO2S2 (±0.3 kcal/mol)

isomer	enthalpy above the lowest of these (kcal/mol)
CS(=O)(=O)[C@H]1S[C@H]2CCCCC[C@H]2C[C@@H]1N	0.0
CS(=O)(=O)[C@H]1S[C@H]2CCCCC[C@@H]2C[C@H]1N	0.3
CS(=O)(=O)[C@H]1S[C@H]2CCCCC[C@@H]2C[C@@H]1N	0.9
CS(=O)(=O)[C@H]1S[C@H]2CCCCC[C@H]2C[C@H]1N	1.3

C16H21N3O (±0.3 kcal/mol)

isomer	enthalpy above the lowest of these (kcal/mol)
C[C@H]1CCN[C@@](N)(OCc2cccc3cccnc23)C1	0.0
C[C@H]1CCN[C@](N)(OCc2cccc3cccnc23)C1	2.7